Calculated conformers (gas phase, atoms numbered as in the SMILES, hydrogens last, machine-learned potential, ±0.1 kcal/mol)

O=[N+]([O-])COC[N+](=O)[O-]

| conformer | shape | relative energy (kcal/mol) |
| --- | --- | --- |
| 1 | O1-N2-C4-O5 -167°; N2-C4-O5-C6 -80°; C4-O5-C6-N7 -80°; O5-C6-N7-O8 14° | 0.00 |
| 2 | O1-N2-C4-O5 55°; N2-C4-O5-C6 -72°; C4-O5-C6-N7 103°; O5-C6-N7-O8 9° | 3.98 |

Cc1ccc(C[C@@H](Cl)[C@H]2CO2)cc1

| conformer | shape | relative energy (kcal/mol) |
| --- | --- | --- |
| 1 | C4-C5-C6-C7 102°; C5-C6-C7-Cl8 173°; C6-C7-C9-C10 91° | 0.00 |
| 2 | C4-C5-C6-C7 96°; C5-C6-C7-Cl8 175°; C6-C7-C9-C10 -136° | 0.63 |
| 3 | C4-C5-C6-C7 76°; C5-C6-C7-Cl8 70°; C6-C7-C9-C10 -22° | 0.91 |
| 4 | C4-C5-C6-C7 78°; C5-C6-C7-Cl8 67°; C6-C7-C9-C10 92° | 1.25 |
| 5 | C4-C5-C6-C7 88°; C5-C6-C7-Cl8 -70°; C6-C7-C9-C10 87° | 1.28 |